**Enthalpies of isomers (computed, isolated molecules, 298.15 K)**

C6H7BrO4 (±0.9 kJ/mol):

isomer: relative enthalpy (kJ/mol)
CC(=O)O[C@@H]1C[C@H](Br)C(=O)O1: 1.2
CC(=O)O[C@@H]1C[C@@H](Br)C(=O)O1: 0.0

C7H15O3P (±2 kJ/mol):

COP(=O)(OC)C1CCCC1: 0.0
CC(=O)OC[C@@H](C)P(C)(C)=O: 48.4

C7H17NSi (±1.7 kJ/mol):

C[Si](C)(C)[C@@H]1CCCN1: 0.0
C=CN(C)C[Si](C)(C)C: 65.6